Reaction energies (computed, isolated molecules, 298.15 K, from a machine-learned potential, ±0.9 kcal/mol)

| reaction | type | reaction enthalpy (kcal/mol) | Gibbs energy of reaction (kcal/mol) | log10 K |
| --- | --- | --- | --- | --- |
| CS(=O)(=O)COC(=O)c1cccc(Cl)c1 + nitric acid, O[N+](=O)[O-] = CS(=O)(=O)COC(=O)c1ccc([N+](=O)[O-])c(Cl)c1 + water, O | nitration of the aromatic ring with nitric acid | -21.5 | -20.1 | 14.7 |
| CS(=O)(=O)COC(=O)c1cccc(Cl)c1 + methane, C = CS(=O)(=O)COC=O + Cc1cccc(Cl)c1 | exchange of groups with methane | 10.2 | 6.6 | -4.8 |
| CS(=O)(=O)COC(=O)c1cccc(Cl)c1 + nitric acid, O[N+](=O)[O-] = CS(=O)(=O)COC(=O)c1cc(Cl)ccc1[N+](=O)[O-] + water, O | nitration of the aromatic ring with nitric acid | -22.5 | -21.1 | 15.4 |
| CS(=O)(=O)COC(=O)c1cccc(Cl)c1 + chlorine, ClCl = CS(=O)(=O)COC(=O)c1ccc(Cl)c(Cl)c1 + hydrogen chloride, Cl | chlorination of the aromatic ring | -26.9 | -26.3 | 19.2 |
| CS(=O)(=O)COC(=O)c1cccc(Cl)c1 + chlorine, ClCl = O=C(OCS(=O)(=O)CCl)c1cccc(Cl)c1 + hydrogen chloride, Cl | chlorination of a saturated carbon | -22.7 | -21.6 | 15.8 |
| CS(=O)(=O)COC(=O)c1cccc(Cl)c1 + chlorine, ClCl = CS(=O)(=O)C(Cl)OC(=O)c1cccc(Cl)c1 + hydrogen chloride, Cl | chlorination of a saturated carbon | -25.3 | -24.9 | 18.3 |
| CS(=O)(=O)COC(=O)c1cccc(Cl)c1 + chlorine, ClCl = CS(=O)(=O)COC(=O)c1cc(Cl)ccc1Cl + hydrogen chloride, Cl | chlorination of the aromatic ring | -23.6 | -23.0 | 16.9 |
| CS(=O)(=O)COC(=O)c1cccc(Cl)c1 + water, O = CS(=O)(=O)CO + O=C(O)c1cccc(Cl)c1 | hydrolysis of the C(=O)-O bond | -0.4 | -2.7 | 1.9 |
| CS(=O)(=O)COC(=O)c1cccc(F)c1 + chlorine, ClCl = O=C(OCS(=O)(=O)CCl)c1cccc(F)c1 + hydrogen chloride, Cl | chlorination of a saturated carbon | -22.7 | -21.6 | 15.8 |
| CS(=O)(=O)COC(=O)c1cccc(F)c1 + chlorine, ClCl = CS(=O)(=O)COC(=O)c1ccc(Cl)c(F)c1 + hydrogen chloride, Cl | chlorination of the aromatic ring | -26.3 | -25.6 | 18.8 |
| CS(=O)(=O)COC(=O)c1cccc(F)c1 + nitric acid, O[N+](=O)[O-] = CS(=O)(=O)COC(=O)c1cccc(F)c1[N+](=O)[O-] + water, O | nitration of the aromatic ring with nitric acid | -19.3 | -17.6 | 12.9 |
| CS(=O)(=O)COC(=O)c1cccc(F)c1 + methane, C = CS(=O)(=O)COC=O + Cc1cccc(F)c1 | exchange of groups with methane | 10.3 | 6.8 | -5.0 |
| CS(=O)(=O)COC(=O)c1cccc(F)c1 + chlorine, ClCl = CS(=O)(=O)C(Cl)OC(=O)c1cccc(F)c1 + hydrogen chloride, Cl | chlorination of a saturated carbon | -25.3 | -25.0 | 18.3 |
| CS(=O)(=O)COC(=O)c1cccc(F)c1 + water, O = CS(=O)(=O)CO + O=C(O)c1cccc(F)c1 | hydrolysis of the C(=O)-O bond | -0.3 | -2.5 | 1.8 |
| CS(=O)(=O)COC(=O)c1cccc(F)c1 + chlorine, ClCl = CS(=O)(=O)COC(=O)c1cc(F)cc(Cl)c1 + hydrogen chloride, Cl | chlorination of the aromatic ring | -27.6 | -27.0 | 19.8 |
| CS(=O)(=O)COC(=O)c1cccc(F)c1 + nitric acid, O[N+](=O)[O-] = CS(=O)(=O)COC(=O)c1ccc([N+](=O)[O-])c(F)c1 + water, O | nitration of the aromatic ring with nitric acid | -21.1 | -19.7 | 14.4 |
| CS(=O)(=O)COC(=O)c1cccc(N)c1 + nitric acid, O[N+](=O)[O-] = CS(=O)(=O)COC(=O)c1cc(N)cc([N+](=O)[O-])c1 + water, O | nitration of the aromatic ring with nitric acid | -29.1 | -27.4 | 20.1 |
| CS(=O)(=O)COC(=O)c1cccc(N)c1 + nitric acid, O[N+](=O)[O-] = CS(=O)(=O)COC(=O)c1cc(N)ccc1[N+](=O)[O-] + water, O | nitration of the aromatic ring with nitric acid | -25.6 | -23.7 | 17.3 |
| CS(=O)(=O)COC(=O)c1cccc(N)c1 + chlorine, ClCl = Nc1cccc(C(=O)OCS(=O)(=O)CCl)c1 + hydrogen chloride, Cl | chlorination of a saturated carbon | -22.6 | -21.5 | 15.8 |
| CS(=O)(=O)COC(=O)c1cccc(N)c1 + chlorine, ClCl = CS(=O)(=O)C(Cl)OC(=O)c1cccc(N)c1 + hydrogen chloride, Cl | chlorination of a saturated carbon | -25.5 | -25.1 | 18.4 |
| CS(=O)(=O)COC(=O)c1cccc(N)c1 + methane, C = CS(=O)(=O)COC=O + Cc1cccc(N)c1 | exchange of groups with methane | 12.0 | 8.5 | -6.2 |
| CS(=O)(=O)COC(=O)c1cccc(N)c1 + chlorine, ClCl = CS(=O)(=O)COC(=O)c1cc(N)ccc1Cl + hydrogen chloride, Cl | chlorination of the aromatic ring | -24.1 | -23.5 | 17.2 |
| CS(=O)(=O)COC(=O)c1cccc(N)c1 + chlorine, ClCl = CS(=O)(=O)COC(=O)c1cc(N)cc(Cl)c1 + hydrogen chloride, Cl | chlorination of the aromatic ring | -28.8 | -28.1 | 20.6 |
| CS(=O)(=O)COC(=O)c1cccc(N)c1 + water, O = CS(=O)(=O)CO + Nc1cccc(C(=O)O)c1 | hydrolysis of the C(=O)-O bond | 0.2 | -2.0 | 1.5 |
| CS(=O)(=O)COC(=O)c1cccc(S(C)(=O)=O)c1 + chlorine, ClCl = CS(=O)(=O)COC(=O)c1ccc(Cl)c(S(C)(=O)=O)c1 + hydrogen chloride, Cl | chlorination of the aromatic ring | -25.5 | -24.8 | 18.1 |
| CS(=O)(=O)COC(=O)c1cccc(S(C)(=O)=O)c1 + chlorine, ClCl = CS(=O)(=O)COC(=O)c1cc(Cl)cc(S(C)(=O)=O)c1 + hydrogen chloride, Cl | chlorination of the aromatic ring | -27.5 | -26.9 | 19.7 |
| CS(=O)(=O)COC(=O)c1cccc(S(C)(=O)=O)c1 + nitric acid, O[N+](=O)[O-] = CS(=O)(=O)COC(=O)c1cccc(S(C)(=O)=O)c1[N+](=O)[O-] + water, O | nitration of the aromatic ring with nitric acid | -18.4 | -16.3 | 11.9 |
| CS(=O)(=O)COC(=O)c1cccc(S(C)(=O)=O)c1 + water, O = CS(=O)(=O)CO + CS(=O)(=O)c1cccc(C(=O)O)c1 | hydrolysis of the C(=O)-O bond | -0.5 | -2.9 | 2.1 |
| CS(=O)(=O)COC(=O)c1cccc(S(C)(=O)=O)c1 + methane, C = CS(=O)(=O)COC=O + Cc1cccc(S(C)(=O)=O)c1 | exchange of groups with methane | 9.5 | 5.7 | -4.2 |
| CS(=O)(=O)COC(=O)c1cccc(S(C)(=O)=O)c1 + nitric acid, O[N+](=O)[O-] = CS(=O)(=O)COC(=O)c1cc(S(C)(=O)=O)ccc1[N+](=O)[O-] + water, O | nitration of the aromatic ring with nitric acid | -21.2 | -19.9 | 14.6 |
| CS(=O)(=O)COC(=O)c1cccc(S(C)(=O)=O)c1 + chlorine, ClCl = CS(=O)(=O)c1cccc(C(=O)OCS(=O)(=O)CCl)c1 + hydrogen chloride, Cl | chlorination of a saturated carbon | -22.7 | -21.8 | 16.0 |
| CS(=O)(=O)COC(=O)c1cccc(S(C)(=O)=O)c1 + chlorine, ClCl = CS(=O)(=O)COC(=O)c1cccc(S(=O)(=O)CCl)c1 + hydrogen chloride, Cl | chlorination of a saturated carbon | -23.1 | -22.3 | 16.4 |
| CS(=O)(=O)COC(=O)c1ccccc1 + chlorine, ClCl = CS(=O)(=O)COC(=O)c1ccc(Cl)cc1 + hydrogen chloride, Cl | chlorination of the aromatic ring | -29.0 | -28.4 | 20.8 |
| CS(=O)(=O)COC(=O)c1ccccc1 + nitric acid, O[N+](=O)[O-] = CS(=O)(=O)COC(=O)c1ccccc1[N+](=O)[O-] + water, O | nitration of the aromatic ring with nitric acid | -23.4 | -21.9 | 16.0 |
| CS(=O)(=O)COC(=O)c1ccccc1 + nitric acid, O[N+](=O)[O-] = CS(=O)(=O)COC(=O)c1ccc([N+](=O)[O-])cc1 + water, O | nitration of the aromatic ring with nitric acid | -28.3 | -26.7 | 19.6 |
| CS(=O)(=O)COC(=O)c1ccccc1 + chlorine, ClCl = O=C(OCS(=O)(=O)CCl)c1ccccc1 + hydrogen chloride, Cl | chlorination of a saturated carbon | -22.7 | -21.6 | 15.9 |
| CS(=O)(=O)COC(=O)c1ccccc1 + chlorine, ClCl = CS(=O)(=O)C(Cl)OC(=O)c1ccccc1 + hydrogen chloride, Cl | chlorination of a saturated carbon | -25.4 | -25.0 | 18.4 |
| CS(=O)(=O)COC(=O)c1ccccc1 + methane, C = CS(=O)(=O)COC=O + toluene, Cc1ccccc1 | exchange of groups with methane | 11.5 | 8.2 | -6.0 |
| CS(=O)(=O)COC(=O)c1ccccc1 + chlorine, ClCl = CS(=O)(=O)COC(=O)c1cccc(Cl)c1 + hydrogen chloride, Cl | chlorination of the aromatic ring | -28.4 | -27.7 | 20.3 |
| CS(=O)(=O)COC(=O)c1ccccc1 + water, O = CS(=O)(=O)CO + benzoic acid, O=C(O)c1ccccc1 | hydrolysis of the C(=O)-O bond | -0.1 | -2.1 | 1.5 |
| CS(=O)(=O)c1cccc(C(=O)OCC=O)c1 + chlorine, ClCl = O=CCOC(=O)c1cccc(S(=O)(=O)CCl)c1 + hydrogen chloride, Cl | chlorination of a saturated carbon | -22.4 | -21.7 | 15.9 |
| CS(=O)(=O)c1cccc(C(=O)OCC=O)c1 + hydrogen cyanide, C#N = CS(=O)(=O)c1cccc(C(=O)OCC(O)C#N)c1 | addition of hydrogen cyanide to the carbonyl group | -15.3 | -3.4 | 2.5 |
| CS(=O)(=O)c1cccc(C(=O)OCC=O)c1 + hydrogen peroxide, OO = CS(=O)(=O)c1cccc(C(=O)OCC(=O)O)c1 + water, O | oxidation of the C(=O)-H group with hydrogen peroxide | -88.2 | -86.7 | 63.6 |
| CS(=O)(=O)c1cccc(C(=O)OCC=O)c1 + water, O = CS(=O)(=O)c1cccc(C(=O)O)c1 + O=CCO | hydrolysis of the C(=O)-O bond | 1.1 | -0.6 | 0.4 |
| CS(=O)(=O)c1cccc(C(=O)OCC=O)c1 + hydroxylamine, NO = CS(=O)(=O)c1cccc(C(=O)OCC=NO)c1 + water, O | oxime formation | -12.6 | -11.2 | 8.2 |
| CS(=O)(=O)c1cccc(C(=O)OCC=O)c1 + methylamine, CN = CN=CCOC(=O)c1cccc(S(C)(=O)=O)c1 + water, O | imine formation with methylamine | -5.5 | -4.6 | 3.3 |
| CS(=O)(=O)c1cccc(C(=O)OCC=O)c1 + nitric acid, O[N+](=O)[O-] = CS(=O)(=O)c1ccc([N+](=O)[O-])c(C(=O)OCC=O)c1 + water, O | nitration of the aromatic ring with nitric acid | -21.4 | -19.9 | 14.6 |
| CS(=O)(=O)c1cccc(C(=O)OCC=O)c1 + chlorine, ClCl = CS(=O)(=O)c1ccc(Cl)c(C(=O)OCC=O)c1 + hydrogen chloride, Cl | chlorination of the aromatic ring | -23.1 | -22.5 | 16.5 |
| CS(=O)(=O)c1cccc(C(=O)OCCN)c1 + chlorine, ClCl = NCCOC(=O)c1cccc(S(=O)(=O)CCl)c1 + hydrogen chloride, Cl | chlorination of a saturated carbon | -22.6 | -21.5 | 15.7 |
| CS(=O)(=O)c1cccc(C(=O)OCCN)c1 + chlorine, ClCl = CS(=O)(=O)c1cc(Cl)cc(C(=O)OCCN)c1 + hydrogen chloride, Cl | chlorination of the aromatic ring | -27.8 | -27.2 | 20.0 |
| CS(=O)(=O)c1cccc(C(=O)OCCN)c1 + chlorine, ClCl = CS(=O)(=O)c1cccc(C(=O)OCCN)c1Cl + hydrogen chloride, Cl | chlorination of the aromatic ring | -19.8 | -18.9 | 13.9 |
| CS(=O)(=O)c1cccc(C(=O)OCCN)c1 + water, O = CS(=O)(=O)c1cccc(C(=O)O)c1 + ethanolamine, NCCO | hydrolysis of the C(=O)-O bond | 3.4 | 2.0 | -1.5 |
| CS(=O)(=O)c1cccc(C(=O)OCCN)c1 + nitric acid, O[N+](=O)[O-] = CS(=O)(=O)c1cc(C(=O)OCCN)cc([N+](=O)[O-])c1 + water, O | nitration of the aromatic ring with nitric acid | -27.0 | -25.5 | 18.7 |
| CS(=O)(=O)c1cccc(C(=O)OCCN)c1 + chlorine, ClCl = CS(=O)(=O)c1cccc(C(=O)OCC(N)Cl)c1 + hydrogen chloride, Cl | chlorination of a saturated carbon | -34.3 | -33.1 | 24.3 |
| CS(=O)(=O)c1cccc(C(=O)OCCN)c1 + methane, C = CCOC(=O)c1cccc(S(C)(=O)=O)c1 + methylamine, CN | exchange of groups with methane | 4.7 | 2.4 | -1.8 |
| CS(=O)(=O)c1cccc(C(=O)OCCN)c1 + nitric acid, O[N+](=O)[O-] = CS(=O)(=O)c1ccc([N+](=O)[O-])c(C(=O)OCCN)c1 + water, O | nitration of the aromatic ring with nitric acid | -22.0 | -20.2 | 14.8 |
| CS(=O)(=O)c1cccc(C(=O)OCS)c1 + nitric acid, O[N+](=O)[O-] = CS(=O)(=O)c1cc(C(=O)OCS)cc([N+](=O)[O-])c1 + water, O | nitration of the aromatic ring with nitric acid | -26.8 | -25.3 | 18.5 |
| CS(=O)(=O)c1cccc(C(=O)OCS)c1 + nitric acid, O[N+](=O)[O-] = CS(=O)(=O)c1cc(C(=O)OCS)ccc1[N+](=O)[O-] + water, O | nitration of the aromatic ring with nitric acid | -21.7 | -20.0 | 14.6 |
| CS(=O)(=O)c1cccc(C(=O)OCS)c1 + chlorine, ClCl = CS(=O)(=O)c1cccc(C(=O)OCS)c1Cl + hydrogen chloride, Cl | chlorination of the aromatic ring | -19.6 | -18.8 | 13.8 |
| CS(=O)(=O)c1cccc(C(=O)OCS)c1 + water, O = CS(=O)(=O)c1cccc(C(=O)O)c1 + OCS | hydrolysis of the C(=O)-O bond | 3.5 | 1.5 | -1.1 |
| CS(=O)(=O)c1cccc(C(=O)OCS)c1 + chlorine, ClCl = CS(=O)(=O)c1cc(Cl)cc(C(=O)OCS)c1 + hydrogen chloride, Cl | chlorination of the aromatic ring | -27.7 | -27.1 | 19.9 |
| CS(=O)(=O)c1cccc(C(=O)OCS)c1 + chlorine, ClCl = O=C(OCS)c1cccc(S(=O)(=O)CCl)c1 + hydrogen chloride, Cl | chlorination of a saturated carbon | -23.0 | -22.1 | 16.2 |
| CS(=O)(=O)c1cccc(C(=O)OCS)c1 + chlorine, ClCl = CS(=O)(=O)c1cccc(C(=O)OC(S)Cl)c1 + hydrogen chloride, Cl | chlorination of a saturated carbon | -24.9 | -24.5 | 17.9 |
| CS(=O)(=O)c1cccc(C(=O)OCS)c1 + methane, C = Cc1cccc(S(C)(=O)=O)c1 + O=COCS | exchange of groups with methane | 9.2 | 6.0 | -4.4 |